**Calculated bond strengths of CN(N)C(CC(=O)n1ccnc1)C1CCCC1 (gas phase, 298.15 K, from a machine-learned potential, ±3 kJ/mol)**

bond: radicals formed, bond dissociation enthalpy (kJ/mol)
C-N: [CH3] + N[N]C(CC(=O)n1ccnc1)C1CCCC1, 263.3
N-N: C[N]C(CC(=O)n1ccnc1)C1CCCC1 + [NH2], 254.2
C-N: C[N]N + O=C(C[CH]C1CCCC1)n1ccnc1, 266.1
C-C: CN(N)[CH]C1CCCC1 + [CH2]C(=O)n1ccnc1, 329.0
C-C: [CH2]C(C1CCCC1)N(C)N + O=[C]n1ccnc1, 378.6
C-N: CN(N)C(C[C]=O)C1CCCC1 + C1=CN=C[N]1, 350.5
C-C: CN(N)[CH]CC(=O)n1ccnc1 + [CH]1CCCC1, 328.2
C-H: [CH2]N(N)C(CC(=O)n1ccnc1)C1CCCC1 + [H], 383.3
N-H: CN([NH])C(CC(=O)n1ccnc1)C1CCCC1 + [H], 325.5
C-H: CN(N)[C](CC(=O)n1ccnc1)C1CCCC1 + [H], 390.7
C-H: CN(N)C([CH]C(=O)n1ccnc1)C1CCCC1 + [H], 386.6
C-H: CN(N)C(CC(=O)n1[c]cnc1)C1CCCC1 + [H], 505.5
C-H: CN(N)C(CC(=O)n1c[c]nc1)C1CCCC1 + [H], 491.8
C-H: CN(N)C(CC(=O)n1[c]ncc1)C1CCCC1 + [H], 482.0
C-H: CN(N)C(CC(=O)n1ccnc1)[C]1CCCC1 + [H], 398.8
C-H: CN(N)C(CC(=O)n1ccnc1)C1[CH]CCC1 + [H], 406.8
C-H: CN(N)C(CC(=O)n1ccnc1)C1C[CH]CC1 + [H], 400.1